**Electron affinities of radicals, calculated (gas phase, 298.15 K, from a machine-learned potential, ±0.02 eV)**

radical: anion | electron affinity (eV)
- [CH2]C(=O)Nc1cc[nH]c1: [CH2-]C(=O)Nc1cc[nH]c1 | 1.539
- [CH2]C(=O)OC1CCC(C(C)C)CC1: [CH2-]C(=O)OC1CCC(C(C)C)CC1 | 1.757
- COc1ccc(CC(=O)N[O])cc1: COc1ccc(CC(=O)N[O-])cc1 | 1.824
- COc1ccc([CH]C(=O)NO)cc1: COc1ccc([CH-]C(=O)NO)cc1 | 2.050
- CC(=O)[N]c1cc[nH]c1: CC(=O)[N-]c1cc[nH]c1 | 2.159
- CC(=O)NC1=C[N]C=C1: CC(=O)Nc1cc[n-]c1 | 2.295
- C#C[CH]C(=O)c1cccc(C)c1: C#C[CH-]C(=O)c1cccc(C)c1 | 2.298
- COc1ccc(CC(=O)[N]O)cc1: COc1ccc(CC(=O)[N-]O)cc1 | 2.543
- O=[N+]([O-])c1cocc1[S]: O=[N+]([O-])c1cocc1[S-] | 2.740
- O=[N+]([O-])c1cc([S])n[nH]1: O=[N+]([O-])c1cc([S-])n[nH]1 | 2.857
- COC1=C[N]C(S(=O)(=O)NC2CC3CCCCOC3N2)=C1: COc1c[n-]c(S(=O)(=O)NC2CC3CCCCOC3N2)c1 | 2.889
- [C]#CCC(=O)c1cccc(C)c1: [C-]#CCC(=O)c1cccc(C)c1 | 3.303
- [NH]C(=O)C=N: N=CC([NH-])=O | 3.446
- COc1c[nH]c(S(=O)(=O)[N]C2CC3CCCCOC3N2)c1: COc1c[nH]c(S(=O)(=O)[N-]C2CC3CCCCOC3N2)c1 | 3.547
- O=[N+]([O-])C1=CC(S)=N[N]1: O=[N+]([O-])c1cc(S)n[n-]1 | 3.811